Tautomers, computed (isolated molecules, 298.15 K, from a machine-learned potential, ±0.5 kcal/mol):

tautomer A	tautomer B	ΔH (A to B) (kcal/mol)	ΔG (A to B) (kcal/mol)
C=CC1(C(=N)O)CCC1	C=CC1(C(N)=O)CCC1	-12.8	-13.0
C=CC1(C=O)Cc2cccc(CN=O)c21	C=CC1(C=O)Cc2cccc(C=NO)c21	-17.9	-17.5